Proton affinities, calculated (isolated molecules, 298.15 K, ±0.02 eV):

**CC(C)COC(=N)Cc1ccc(C(F)(F)F)cc1**

ion formed: atom; proton affinity (eV)
CC(C)COC(=[NH2+])Cc1ccc(C(F)(F)F)cc1: N; 9.846
CC(C)C[OH+]C(=N)Cc1ccc(C(F)(F)F)cc1: O; 8.097

**CCC(=N)OC**

CCC(=[NH2+])OC: N; 9.736
CCC(=N)[OH+]C: O; 7.958

**CCC(=N)OCC#N**

CCC(=[NH2+])OCC#N: N; 9.268
CCC(=N)OCC#[NH+]: N; 8.109
CCC(=N)[OH+]CC#N: O; 7.476

**CCC(=N)OCCC(=O)O**

CCC(=[NH2+])OCCC(=O)O: N; 10.055
CCC(=N)[OH+]CCC(=O)O: O; 8.334

**CCC(=N)OCS**

CCC(=[NH2+])OCS: N; 9.640
CCC(=N)[OH+]CS: O; 7.977

**CCCC(=N)OCS**

CCCC(=[NH2+])OCS: N; 9.719
CCCC(=N)OC[SH2+]: S; 8.067
CCCC(=N)[OH+]CS: O; 8.019

**CCCOC(=N)CCC**

CCCOC(=[NH2+])CCC: N; 9.917
CCC[OH+]C(=N)CCC: O; 8.263

**CCCOC(=N)CCN**

CCCOC(=[NH2+])CCN: N; 10.311
CCCOC(=N)CC[NH3+]: N; 10.146

**CCCOC(C)=N**

CCCOC(C)=[NH2+]: N; 9.817
CCC[OH+]C(C)=N: O; 8.140

**CCOC(=N)CC(C)C**

CCOC(=[NH2+])CC(C)C: N; 9.913
CC[OH+]C(=N)CC(C)C: O; 8.224

**CCOC(=N)CN**

CCOC(=[NH2+])CN: N; 10.143
CCOC(=N)C[NH3+]: N; 9.803

**CCOC(C)=N**

CCOC(C)=[NH2+]: N; 9.788
CC[OH+]C(C)=N: O; 8.064